# Calculated effects of one substituent (isolated molecules, 298.15 K, machine-learned potential, ±0.5 kcal/mol)

## Bond dissociation enthalpy

{"substituent": "amino", "molecule": "NCOC(=O)c1cccc(C2CC2)c1", "product": "NCOC(=O)c1[c]ccc(C2CC2)c1 + [H]", "bond_dissociation_enthalpy_kcal_per_mol": 114.3}
{"substituent": "tert-butyl", "molecule": "CC(C)(C)COC(=O)c1cccc(C2CC2)c1", "product": "CC(C)(C)COC(=O)c1[c]ccc(C2CC2)c1 + [H]", "bond_dissociation_enthalpy_kcal_per_mol": 113.9}
{"substituent": "H", "molecule": "COC(=O)c1cccc(C2CC2)c1", "product": "COC(=O)c1[c]ccc(C2CC2)c1 + [H]", "bond_dissociation_enthalpy_kcal_per_mol": 114.3}
{"substituent": "cyclopropyl", "molecule": "O=C(OCC1CC1)c1cccc(C2CC2)c1", "product": "O=C(OCC1CC1)c1[c]ccc(C2CC2)c1 + [H]", "bond_dissociation_enthalpy_kcal_per_mol": 113.1}
{"substituent": "dimethylamino", "molecule": "CN(C)COC(=O)c1cccc(C2CC2)c1", "product": "CN(C)COC(=O)c1[c]ccc(C2CC2)c1 + [H]", "bond_dissociation_enthalpy_kcal_per_mol": 114.1}
{"substituent": "bromo", "molecule": "O=C(OCBr)c1cccc(C2CC2)c1", "product": "O=C(OCBr)c1[c]ccc(C2CC2)c1 + [H]", "bond_dissociation_enthalpy_kcal_per_mol": 114.0}
{"substituent": "methylsulfonyl", "molecule": "CS(=O)(=O)COC(=O)c1cccc(C2CC2)c1", "product": "CS(=O)(=O)COC(=O)c1[c]ccc(C2CC2)c1 + [H]", "bond_dissociation_enthalpy_kcal_per_mol": 114.6}
{"substituent": "methylthio", "molecule": "CSCOC(=O)c1cccc(C2CC2)c1", "product": "CSCOC(=O)c1[c]ccc(C2CC2)c1 + [H]", "bond_dissociation_enthalpy_kcal_per_mol": 114.2}
{"substituent": "methyl", "molecule": "CCOC(=O)c1cccc(C2CC2)c1", "product": "CCOC(=O)c1[c]ccc(C2CC2)c1 + [H]", "bond_dissociation_enthalpy_kcal_per_mol": 114.1}
{"substituent": "ethyl", "molecule": "CCCOC(=O)c1cccc(C2CC2)c1", "product": "CCCOC(=O)c1[c]ccc(C2CC2)c1 + [H]", "bond_dissociation_enthalpy_kcal_per_mol": 114.2}
{"substituent": "formyl", "molecule": "O=CCOC(=O)c1cccc(C2CC2)c1", "product": "O=CCOC(=O)c1[c]ccc(C2CC2)c1 + [H]", "bond_dissociation_enthalpy_kcal_per_mol": 114.1}
{"substituent": "hydroxymethyl", "molecule": "O=C(OCCO)c1cccc(C2CC2)c1", "product": "O=C(OCCO)c1[c]ccc(C2CC2)c1 + [H]", "bond_dissociation_enthalpy_kcal_per_mol": 113.7}
{"substituent": "isopropyl", "molecule": "CC(C)COC(=O)c1cccc(C2CC2)c1", "product": "CC(C)COC(=O)c1[c]ccc(C2CC2)c1 + [H]", "bond_dissociation_enthalpy_kcal_per_mol": 114.0}
{"substituent": "nitro", "molecule": "O=C(OC[N+](=O)[O-])c1cccc(C2CC2)c1", "product": "O=C(OC[N+](=O)[O-])c1[c]ccc(C2CC2)c1 + [H]", "bond_dissociation_enthalpy_kcal_per_mol": 114.2}
{"substituent": "ethynyl", "molecule": "C#CCOC(=O)c1cccc(C2CC2)c1", "product": "C#CCOC(=O)c1[c]ccc(C2CC2)c1 + [H]", "bond_dissociation_enthalpy_kcal_per_mol": 114.3}
{"substituent": "acetoxy", "molecule": "CC(=O)OCOC(=O)c1cccc(C2CC2)c1", "product": "CC(=O)OCOC(=O)c1[c]ccc(C2CC2)c1 + [H]", "bond_dissociation_enthalpy_kcal_per_mol": 114.5}
{"substituent": "carbamoyl", "molecule": "NC(=O)COC(=O)c1cccc(C2CC2)c1", "product": "NC(=O)COC(=O)c1[c]ccc(C2CC2)c1 + [H]", "bond_dissociation_enthalpy_kcal_per_mol": 114.3}
{"substituent": "mercapto", "molecule": "O=C(OCS)c1cccc(C2CC2)c1", "product": "O=C(OCS)c1[c]ccc(C2CC2)c1 + [H]", "bond_dissociation_enthalpy_kcal_per_mol": 114.2}
{"substituent": "carboxy", "molecule": "O=C(O)COC(=O)c1cccc(C2CC2)c1", "product": "O=C(O)COC(=O)c1[c]ccc(C2CC2)c1 + [H]", "bond_dissociation_enthalpy_kcal_per_mol": 114.3}
{"substituent": "acetamido", "molecule": "CC(=O)NCOC(=O)c1cccc(C2CC2)c1", "product": "CC(=O)NCOC(=O)c1[c]ccc(C2CC2)c1 + [H]", "bond_dissociation_enthalpy_kcal_per_mol": 115.1}
{"substituent": "methoxycarbonyl", "molecule": "COC(=O)COC(=O)c1cccc(C2CC2)c1", "product": "COC(=O)COC(=O)c1[c]ccc(C2CC2)c1 + [H]", "bond_dissociation_enthalpy_kcal_per_mol": 114.4}
{"substituent": "trifluoromethyl", "molecule": "O=C(OCC(F)(F)F)c1cccc(C2CC2)c1", "product": "O=C(OCC(F)(F)F)c1[c]ccc(C2CC2)c1 + [H]", "bond_dissociation_enthalpy_kcal_per_mol": 114.3}
{"substituent": "hydroxy", "molecule": "O=C(OCO)c1cccc(C2CC2)c1", "product": "O=C(OCO)c1[c]ccc(C2CC2)c1 + [H]", "bond_dissociation_enthalpy_kcal_per_mol": 114.1}
{"substituent": "acetyl", "molecule": "CC(=O)COC(=O)c1cccc(C2CC2)c1", "product": "CC(=O)COC(=O)c1[c]ccc(C2CC2)c1 + [H]", "bond_dissociation_enthalpy_kcal_per_mol": 114.1}
{"substituent": "fluoro", "molecule": "O=C(OCF)c1cccc(C2CC2)c1", "product": "O=C(OCF)c1[c]ccc(C2CC2)c1 + [H]", "bond_dissociation_enthalpy_kcal_per_mol": 114.0}
{"substituent": "vinyl", "molecule": "C=CCOC(=O)c1cccc(C2CC2)c1", "product": "C=CCOC(=O)c1[c]ccc(C2CC2)c1 + [H]", "bond_dissociation_enthalpy_kcal_per_mol": 114.1}
{"substituent": "chloro", "molecule": "O=C(OCCl)c1cccc(C2CC2)c1", "product": "O=C(OCCl)c1[c]ccc(C2CC2)c1 + [H]", "bond_dissociation_enthalpy_kcal_per_mol": 114.0}
{"substituent": "cyano", "molecule": "N#CCOC(=O)c1cccc(C2CC2)c1", "product": "N#CCOC(=O)c1[c]ccc(C2CC2)c1 + [H]", "bond_dissociation_enthalpy_kcal_per_mol": 114.4}
{"substituent": "aminomethyl", "molecule": "NCCOC(=O)c1cccc(C2CC2)c1", "product": "NCCOC(=O)c1[c]ccc(C2CC2)c1 + [H]", "bond_dissociation_enthalpy_kcal_per_mol": 113.9}
{"substituent": "methoxy", "molecule": "COCOC(=O)c1cccc(C2CC2)c1", "product": "COCOC(=O)c1[c]ccc(C2CC2)c1 + [H]", "bond_dissociation_enthalpy_kcal_per_mol": 114.1}

{"substituent": "H", "molecule": "COC(C)(O)C(F)F", "product": "CO[C](C)C(F)F + [OH]", "bond_dissociation_enthalpy_kcal_per_mol": 98.9}
{"substituent": "methylsulfonyl", "molecule": "COC(O)(CS(C)(=O)=O)C(F)F", "product": "CO[C](CS(C)(=O)=O)C(F)F + [OH]", "bond_dissociation_enthalpy_kcal_per_mol": 99.5}
{"substituent": "cyanomethyl", "molecule": "COC(O)(CCC#N)C(F)F", "product": "CO[C](CCC#N)C(F)F + [OH]", "bond_dissociation_enthalpy_kcal_per_mol": 99.2}
{"substituent": "acetamido", "molecule": "COC(O)(CNC(C)=O)C(F)F", "product": "CO[C](CNC(C)=O)C(F)F + [OH]", "bond_dissociation_enthalpy_kcal_per_mol": 101.1}
{"substituent": "carboxy", "molecule": "COC(O)(CC(=O)O)C(F)F", "product": "CO[C](CC(=O)O)C(F)F + [OH]", "bond_dissociation_enthalpy_kcal_per_mol": 99.9}
{"substituent": "formyl", "molecule": "COC(O)(CC=O)C(F)F", "product": "CO[C](CC=O)C(F)F + [OH]", "bond_dissociation_enthalpy_kcal_per_mol": 99.0}

## Proton affinity

{"substituent": "bromo", "molecule": "NC(Br)C(=O)OC[N+](=O)[O-]", "product": "NC(Br)C(=[OH+])OC[N+](=O)[O-]", "proton_affinity_kcal_per_mol": 187.2}
{"substituent": "methylthio", "molecule": "CSC(N)C(=O)OC[N+](=O)[O-]", "product": "CSC(N)C(=[OH+])OC[N+](=O)[O-]", "proton_affinity_kcal_per_mol": 196.8}
{"substituent": "methylsulfonyl", "molecule": "CS(=O)(=O)C(N)C(=O)OC[N+](=O)[O-]", "product": "CS(=O)(=O)C(N)C(=[OH+])OC[N+](=O)[O-]", "proton_affinity_kcal_per_mol": 190.3}
{"substituent": "nitro", "molecule": "NC(C(=O)OC[N+](=O)[O-])[N+](=O)[O-]", "product": "NC(C(=[OH+])OC[N+](=O)[O-])[N+](=O)[O-]", "proton_affinity_kcal_per_mol": 181.6}
{"substituent": "fluoro", "molecule": "NC(F)C(=O)OC[N+](=O)[O-]", "product": "NC(F)C(=[OH+])OC[N+](=O)[O-]", "proton_affinity_kcal_per_mol": 184.3}
{"substituent": "carboxy", "molecule": "NC(C(=O)O)C(=O)OC[N+](=O)[O-]", "product": "NC(C(=O)O)C(=[OH+])OC[N+](=O)[O-]", "proton_affinity_kcal_per_mol": 191.9}
{"substituent": "hydroxy", "molecule": "NC(O)C(=O)OC[N+](=O)[O-]", "product": "NC(O)C(=[OH+])OC[N+](=O)[O-]", "proton_affinity_kcal_per_mol": 190.0}
{"substituent": "chloro", "molecule": "NC(Cl)C(=O)OC[N+](=O)[O-]", "product": "NC(Cl)C(=[OH+])OC[N+](=O)[O-]", "proton_affinity_kcal_per_mol": 186.4}